Computed electron affinities of radicals (isolated molecules, 298.15 K, from a machine-learned potential, ±3 kJ/mol):

| radical | anion | electron affinity (kJ/mol) |
| --- | --- | --- |
| CC(NS(=O)(=O)[C]1CCCCC1)c1nn[nH]n1 | CC(NS(=O)(=O)[C-]1CCCCC1)c1nn[nH]n1 | 185.6 |
| CC([N]S(=O)(=O)C1CCCCC1)c1nn[nH]n1 | CC([N-]S(=O)(=O)C1CCCCC1)c1nn[nH]n1 | 313.3 |
| CC(NS(=O)(=O)C1CCCCC1)C1=N[N]N=N1 | CC(NS(=O)(=O)C1CCCCC1)c1nn[n-]n1 | 453.3 |